Calculated bond dissociation enthalpy by substituent (gas phase, 298.15 K, ±2 kJ/mol)

substituent: molecule | product | bond dissociation enthalpy (kJ/mol)
isopropyl: CC(C)c1ccc([N+](=O)[O-])cn1 | CC(C)c1c[c]c([N+](=O)[O-])cn1 + [H] | 481.0
cyclopropyl: O=[N+]([O-])c1ccc(C2CC2)nc1 | O=[N+]([O-])c1[c]cc(C2CC2)nc1 + [H] | 481.5
phenyl: O=[N+]([O-])c1ccc(-c2ccccc2)nc1 | O=[N+]([O-])c1[c]cc(-c2ccccc2)nc1 + [H] | 481.9
acetyl: CC(=O)c1ccc([N+](=O)[O-])cn1 | CC(=O)c1c[c]c([N+](=O)[O-])cn1 + [H] | 482.1
vinyl: C=Cc1ccc([N+](=O)[O-])cn1 | C=Cc1c[c]c([N+](=O)[O-])cn1 + [H] | 482.1
amino: Nc1ccc([N+](=O)[O-])cn1 | Nc1c[c]c([N+](=O)[O-])cn1 + [H] | 482.3
methylthio: CSc1ccc([N+](=O)[O-])cn1 | CSc1c[c]c([N+](=O)[O-])cn1 + [H] | 482.7
formyl: O=Cc1ccc([N+](=O)[O-])cn1 | O=Cc1c[c]c([N+](=O)[O-])cn1 + [H] | 483.1
mercapto: O=[N+]([O-])c1ccc(S)nc1 | O=[N+]([O-])c1[c]cc(S)nc1 + [H] | 483.3
methoxycarbonyl: COC(=O)c1ccc([N+](=O)[O-])cn1 | COC(=O)c1c[c]c([N+](=O)[O-])cn1 + [H] | 483.4
bromo: O=[N+]([O-])c1ccc(Br)nc1 | O=[N+]([O-])c1[c]cc(Br)nc1 + [H] | 483.9
chloro: O=[N+]([O-])c1ccc(Cl)nc1 | O=[N+]([O-])c1[c]cc(Cl)nc1 + [H] | 484.5